Calculated isomers (isolated molecules, 298.15 K)

**C6H6ClF3O (±0.5 kcal/mol)**

isomer	ΔH relative to the lowest isomer listed (kcal/mol)
C#C[C@@H](Cl)CCOC(F)(F)F	42.3
FC(F)(F)O/C=C\[C@@H]1C[C@H]1Cl	36.4
C=CO[C@@H](Cl)/C=C/C(F)(F)F	35.4
FC(F)(F)O/C=C\C=C\CCl	25.3
O=C(/C=C/CCl)CC(F)(F)F	13.8
O=C(/C=C/CC(F)(F)F)CCl	13.3
FC(F)(F)O[C@@H]1CCC=C1Cl	10.9
O=C1[C@@H](Cl)CC[C@@H]1C(F)(F)F	0.0

**C7H13BO4 (±0.2 kcal/mol)**

isomer	ΔH relative to the lowest isomer listed (kcal/mol)
C=C(CO/C=C/CCO)B(O)O	2.4
C=C(CO/C=C\CCO)B(O)O	0.0

**C7H8O2S (±0.5 kcal/mol)**

isomer	ΔH relative to the lowest isomer listed (kcal/mol)
CC#CCC(=S)OCC=O	50.1
C#CCCC(=S)CC(=O)O	30.7
C#CC[C@@H]1COC(=O)[C@H]1S	27.3
CSCC(=O)c1ccco1	9.7
C[S@@](=O)c1ccc(O)cc1	9.1
O=C(O)/C=C/C=C/C=C/S	7.9
CC(=O)SCc1ccco1	2.0
COc1cccc(O)c1S	0.0

**C11H11F3O3 (±0.7 kcal/mol)**

isomer	ΔH relative to the lowest isomer listed (kcal/mol)
COc1ccc(CC(=O)COC(F)(F)F)cc1	33.2
COc1ccc(CC(=O)[C@@H](O)C(F)(F)F)cc1	31.5
O=C(COC(F)(F)F)[C@@H](O)Cc1ccccc1	24.2
CC(=O)OCOCc1ccc(C(F)(F)F)cc1	17.4
O=C(OCCc1ccccc1)OCC(F)(F)F	12.3
CCOC(=O)OCc1ccc(C(F)(F)F)cc1	9.9
O=C(O)CC[C@@H](O)c1ccc(C(F)(F)F)cc1	1.8
O=C(O)C[C@@H](O)Cc1ccc(C(F)(F)F)cc1	0.0

**C8H11O2P (±0.2 kcal/mol)**

isomer	ΔH relative to the lowest isomer listed (kcal/mol)
C#CC(=O)/C=C\[C@@H](O)P(C)C	0.8
C#CC(=O)/C=C/[C@@H](O)P(C)C	0.0

**C11H22N2 (±0.2 kcal/mol)**

isomer	ΔH relative to the lowest isomer listed (kcal/mol)
CN(C)[C@@H]1CC[C@H]2NCCCC[C@H]12	4.3
CN(C)[C@@H]1CC[C@@H]2NCCCC[C@H]21	2.8
CN(C)[C@@H]1CC[C@@H]2NCCCC[C@@H]21	1.8
CN(C)[C@@H]1CC[C@H]2NCCCC[C@@H]12	0.0

**C12H18NP (±0.6 kcal/mol)**

isomer	ΔH relative to the lowest isomer listed (kcal/mol)
C/N=C(\CCc1ccccc1)P(C)C	5.5
CP(C)[C@@H]1CC[C@H]1c1ccc(N)cc1	4.2
C/N=C(\CP(C)C)c1ccc(C)cc1	0.0

**C9H14N2OS (±0.6 kcal/mol)**

isomer	ΔH relative to the lowest isomer listed (kcal/mol)
c1nnsc1COC1CCCCC1	18.4
c1nc(CS[C@@H]2CCCCN2)co1	4.2
O[C@@H]([C@H]1CCCSC1)n1cccn1	0.0